Conformers of CCO[C@@H]1NCC[C@]2([N+](=O)[O-])CN[C@@]12/N=C/c1conn1 (calculated, gas phase, atoms numbered as in the SMILES, hydrogens last, from a machine-learned potential, ±0.4 kJ/mol)

conformer: shape | ΔE (kJ/mol)
1: C1-C2-O3-C4 -178°; C2-O3-C4-N5 -68°; C7-C8-N9-O10 172°; N13-C14-N15-C16 31°; N15-C16-C17-C18 -5°; hydrogen bond N13-H···O10 2.24 Å | 0.00
2: C1-C2-O3-C4 -179°; C2-O3-C4-N5 -75°; C7-C8-N9-O10 146°; N13-C14-N15-C16 28°; N15-C16-C17-C18 -3°; O3 on C4 equatorial; N9 on C8 axial; C12 on C8 equatorial; N13 on C14 equatorial; N15 on C14 axial; hydrogen bond N13-H···O10 2.20 Å | 0.36
3: C1-C2-O3-C4 178°; C2-O3-C4-N5 -78°; C7-C8-N9-O10 -73°; N13-C14-N15-C16 59°; N15-C16-C17-C18 -2°; O3 on C4 equatorial; N9 on C8 axial; C12 on C8 equatorial; N13 on C14 equatorial; N15 on C14 axial | 8.94
4: C1-C2-O3-C4 177°; C2-O3-C4-N5 -76°; C7-C8-N9-O10 108°; N13-C14-N15-C16 62°; N15-C16-C17-C18 -178°; O3 on C4 equatorial; N9 on C8 axial; C12 on C8 equatorial; N13 on C14 equatorial; N15 on C14 axial | 14.81
5: C1-C2-O3-C4 -84°; C2-O3-C4-N5 -81°; C7-C8-N9-O10 111°; N13-C14-N15-C16 62°; N15-C16-C17-C18 -177°; O3 on C4 equatorial; N9 on C8 axial; C12 on C8 equatorial; N13 on C14 equatorial; N15 on C14 axial | 17.83